Computed conformers of CC(=O)NN[C@@H](NC(C)=O)C(=O)O (gas phase, atoms numbered as in the SMILES, hydrogens last, ±0.1 kcal/mol)

| conformer | shape | relative energy (kcal/mol) |
| --- | --- | --- |
| 1 | C1-C2-N4-N5 -168°; C2-N4-N5-C6 -93°; N4-N5-C6-N7 64°; N5-C6-N7-C8 177°; C6-N7-C8-C9 -176°; hydrogen bond N7-H···O3 2.02 Å | 0.00 |
| 2 | C1-C2-N4-N5 -15°; C2-N4-N5-C6 139°; N4-N5-C6-N7 -60°; N5-C6-N7-C8 -159°; C6-N7-C8-C9 176°; hydrogen bond O13-H···O10 1.72 Å | 0.48 |
| 3 | C1-C2-N4-N5 180°; C2-N4-N5-C6 -111°; N4-N5-C6-N7 -74°; N5-C6-N7-C8 69°; C6-N7-C8-C9 157°; hydrogen bond N4-H···O10 1.85 Å; hydrogen bond O13-H···O3 1.87 Å | 0.67 |
| 4 | C1-C2-N4-N5 -177°; C2-N4-N5-C6 101°; N4-N5-C6-N7 92°; N5-C6-N7-C8 -67°; C6-N7-C8-C9 -178°; hydrogen bond N4-H···O10 1.95 Å; hydrogen bond N5-H···O3 2.14 Å | 0.69 |
| 5 | C1-C2-N4-N5 -175°; C2-N4-N5-C6 85°; N4-N5-C6-N7 81°; N5-C6-N7-C8 64°; C6-N7-C8-C9 160°; hydrogen bond N5-H···O10 2.13 Å | 2.44 |